Tautomeric equilibria (computed, gas phase, 298.15 K, ±0.4 kcal/mol)

| tautomer A | tautomer B | ΔH (A to B) (kcal/mol) | ΔG (A to B) (kcal/mol) |
| --- | --- | --- | --- |
| Cc1ccc(-c2ccnc(O)c2)cc1 | Cc1ccc(-c2cc[nH]c(=O)c2)cc1 | 0.8 | 0.7 |
| CN=C(CC1CO1)C(=N)O | CN=C(CC1CO1)C(N)=O | -11.6 | -12.0 |
| CSC=CCC(=N)O | CSC=CCC(N)=O | -11.4 | -11.5 |
| CSC=CC=C(N)O | CSC=CCC(N)=O | -18.2 | -18.0 |
| c1c[nH]c2cnnc-2c1 | c1cnc2cn[nH]c2c1 | -20.2 | -20.3 |
| c1cnc2c[nH]nc2c1 | c1cnc2cn[nH]c2c1 | -3.5 | -3.7 |